## Computed reaction energies (isolated molecules, 298.15 K, machine-learned potential, ±0.02 eV)

reaction	heat of reaction (eV)
CS(=O)(=O)C(Cl)CO → C=C(Cl)S(C)(=O)=O + O (water)	0.518
O=C(O)CC(Cl)CO → C=C(Cl)CC(=O)O + O (water)	0.466